# Conformers (calculated, isolated molecules, atoms numbered as in the SMILES, hydrogens last, machine-learned potential, ±0.004 eV)

## CN(C)/C(=C\c1nnon1)n1cncn1

| conformer | shape | energy above the lowest (eV) |
| --- | --- | --- |
| 1 | C1-N2-C4-C5 152°; C4-C5-C6-N7 174°; N2-C4-N11-C12 140° | 0.000 |
| 2 | C1-N2-C4-C5 30°; C4-C5-C6-N7 19°; N2-C4-N11-C12 -139° | 0.016 |
| 3 | C1-N2-C4-C5 126°; C4-C5-C6-N7 164°; N2-C4-N11-C12 -31° | 0.043 |

## CN(C)/C(=C/n1ncnn1)c1cc2ccccc2[nH]1

| conformer | shape | energy above the lowest (eV) |
| --- | --- | --- |
| 1 | C1-N2-C4-C5 -133°; C4-C5-N6-N7 65°; N2-C4-C11-C12 -136° | 0.000 |
| 2 | C1-N2-C4-C5 133°; C4-C5-N6-N7 116°; N2-C4-C11-C12 135° | 0.000 |